**Enthalpies of isomers, calculated (isolated molecules, 298.15 K, ±1.2 kJ/mol)**

C16H27ClN2O2S2

| isomer | enthalpy above the lowest of these (kJ/mol) |
| --- | --- |
| CS[C@]1(Cl)OC[C@@]1(CCS[C@H]1NC[C@H]2C[C@H](C)C[C@@H]21)NC(C)=O | 40.9 |
| CS[C@]1(Cl)OC[C@@]1(CCS[C@H]1NC[C@H]2C[C@@H](C)C[C@@H]21)NC(C)=O | 29.4 |
| CS[C@]1(Cl)OC[C@]1(CCS[C@H]1NC[C@H]2C[C@@H](C)C[C@H]21)NC(C)=O | 0.0 |
| CS[C@]1(Cl)OC[C@]1(CCS[C@H]1NC[C@@H]2C[C@H](C)C[C@@H]21)NC(C)=O | 4.8 |

C7H12ClNO5S

| isomer | enthalpy above the lowest of these (kJ/mol) |
| --- | --- |
| O=[N+]([O-])[C@H]1C[C@@H](S(=O)(=O)CCl)CC[C@H]1O | 1.5 |
| O=[N+]([O-])[C@H]1C[C@@H](S(=O)(=O)CCl)CC[C@@H]1O | 0.0 |
| O=[N+]([O-])[C@H]1C[C@H](S(=O)(=O)CCl)CC[C@@H]1O | 3.7 |
| O=[N+]([O-])[C@H]1C[C@H](S(=O)(=O)CCl)CC[C@H]1O | 6.2 |